## Conformers of C=CC/C=C\C(=O)OCC(C)(C)C, calculated (gas phase, atoms numbered as in the SMILES, hydrogens last, ±0.1 kcal/mol)

| conformer | shape | energy above the lowest (kcal/mol) |
| --- | --- | --- |
| 1 | C1-C2-C3-C4 -112°; C2-C3-C4-C5 -95°; C4-C5-C6-O7 13°; C5-C6-O8-C9 -179°; C6-O8-C9-C10 179° | 0.00 |
| 2 | C1-C2-C3-C4 -114°; C2-C3-C4-C5 -92°; C4-C5-C6-O7 12°; C5-C6-O8-C9 -179°; C6-O8-C9-C10 105° | 0.26 |
| 3 | C1-C2-C3-C4 13°; C2-C3-C4-C5 -122°; C4-C5-C6-O7 -7°; C5-C6-O8-C9 180°; C6-O8-C9-C10 179° | 0.37 |
| 4 | C1-C2-C3-C4 13°; C2-C3-C4-C5 -116°; C4-C5-C6-O7 -3°; C5-C6-O8-C9 -179°; C6-O8-C9-C10 180° | 0.37 |